Distorted molecules, calculated positions (Å) and forces (eV/Å, ±0.009). Atoms in the order of the SMILES, hydrogens last

**C/N=C\S**

Energy above the relaxed shape: 1.067 eV

9
positions, forces
C -0.938 -0.035 -0.930 -4.588 -10.770 3.817
N 0.109 -0.967 -0.411 -0.201 1.645 -0.810
C 0.884 -0.409 0.404 0.109 0.775 1.492
S 0.709 1.255 1.222 -0.666 -0.671 -1.295
H -1.667 0.090 -0.136 0.145 0.714 0.365
H -0.660 0.730 -1.342 3.476 8.435 -4.088
H -1.570 -0.629 -1.644 0.846 0.536 0.245
H 1.695 -0.928 0.875 0.338 -0.446 -0.041
H 1.708 1.080 2.056 0.541 -0.220 0.319

Bond to hydrogen, length, relaxed length, force on H away from its neighbour:
C1–H5 1.085 1.094 0.252
C1–H6 0.912 1.093 9.979
C1–H7 1.123 1.085 -0.915
C3–H8 1.072 1.084 0.454
S4–H9 1.313 1.335 0.644

**C#CC[SiH2]CC(=O)O**

Energy above the relaxed shape: 0.211 eV

16
positions, forces
C 0.272 -0.451 3.119 -0.020 -0.004 -0.040
C 0.205 0.380 2.246 0.254 0.870 -0.382
C 0.205 1.394 1.157 -2.411 -4.504 -1.160
Si 1.073 0.590 -0.341 -0.014 0.383 0.331
C 0.177 -0.979 -0.877 -0.055 0.051 0.145
C -1.116 -0.624 -1.525 -0.057 0.019 -0.026
O -2.066 -0.137 -0.963 0.020 0.001 0.012
O -1.111 -0.858 -2.854 0.019 -0.010 0.000
H 0.311 -1.158 3.910 -0.020 -0.024 -0.032
H -0.865 1.516 0.842 0.848 0.232 0.234
H 0.626 2.267 1.420 1.383 3.021 1.011
H 1.075 1.557 -1.457 0.017 -0.025 -0.056
H 2.457 0.249 0.031 0.019 -0.037 -0.031
H -0.034 -1.539 0.036 -0.003 -0.007 -0.023
H 0.796 -1.577 -1.540 0.025 0.033 0.011
H -1.968 -0.555 -3.183 -0.005 0.001 0.005

Bond to hydrogen, length, relaxed length, force on H away from its neighbour:
C1–H9 1.062 1.062 -0.009
C3–H10 1.122 1.093 -0.849
C3–H11 1.004 1.091 3.471
Si4–H12 1.477 1.477 0.026
Si4–H13 1.473 1.473 0.019
C5–H14 1.092 1.092 -0.015
C5–H15 1.086 1.086 -0.011
O8–H16 0.967 0.967 0.003

**COC/C=C(\O)CCCl**

Energy above the relaxed shape: 0.243 eV

20
positions, forces
C -1.126 0.046 2.245 -0.079 -1.680 -0.602
O -2.020 0.151 1.087 0.608 -1.012 1.895
C -1.684 1.248 0.311 -1.067 1.465 -0.638
C -0.415 1.111 -0.424 1.072 0.637 -0.776
C 0.008 -0.049 -0.924 0.350 -0.722 0.060
O -0.652 -1.232 -0.735 2.151 -0.316 -1.916
C 1.286 -0.261 -1.673 -0.080 0.296 -0.663
C 2.237 -1.230 -0.999 -0.049 -0.140 -0.037
Cl 2.749 -0.613 0.602 0.098 -0.017 -0.063
H -0.063 -0.113 1.904 -1.049 0.258 0.371
H -1.460 -0.848 2.852 0.320 1.013 -0.861
H -1.220 0.927 2.857 0.049 0.437 0.135
H -2.545 1.377 -0.380 0.470 -0.061 0.221
H -1.658 2.163 0.917 0.000 -0.072 0.079
H 0.210 1.996 -0.635 -0.503 -0.543 0.273
H -1.327 -1.079 -0.128 -2.103 0.408 1.802
H 1.037 -0.691 -2.666 0.136 0.192 0.429
H 1.777 0.707 -1.840 -0.124 -0.279 0.048
H 3.139 -1.402 -1.601 -0.294 0.127 0.269
H 1.731 -2.173 -0.809 0.096 0.007 -0.027

Bond to hydrogen, length, relaxed length, force on H away from its neighbour:
C1–H10 1.128 1.091 -1.137
C1–H11 1.131 1.086 -1.357
C1–H12 1.077 1.092 0.430
C3–H13 1.112 1.090 -0.509
C3–H14 1.098 1.094 -0.016
C4–H15 1.104 1.080 -0.772
O6–H16 0.921 0.972 2.798
C7–H17 1.110 1.094 -0.488
C7–H18 1.098 1.089 -0.309
C8–H19 1.098 1.085 -0.409
C8–H20 1.087 1.086 -0.055

**O=C(/C=C\CO)Oc1ccccc1**

Energy above the relaxed shape: 0.760 eV

23
positions, forces
O -0.502 -0.003 1.090 -0.205 0.043 0.209
C 0.575 0.422 0.748 0.203 0.110 -0.030
C 1.590 1.049 1.611 0.015 0.004 -0.007
C 1.528 1.045 2.949 -0.074 0.008 -0.141
C 0.438 0.424 3.791 1.505 -0.226 1.516
O -0.749 1.115 3.818 -2.989 -1.115 -5.838
O 1.019 0.378 -0.531 -0.052 -0.025 0.060
C 0.150 -0.153 -1.487 0.013 0.005 -0.004
C -0.973 0.560 -1.873 -0.021 0.014 -0.002
C -1.780 0.043 -2.879 -0.005 -0.014 -0.015
C -1.456 -1.167 -3.486 -0.015 -0.016 -0.014
C -0.323 -1.865 -3.084 -0.007 0.014 0.000
C 0.490 -1.358 -2.074 -0.013 -0.026 -0.028
H 2.421 1.512 1.099 -0.006 -0.006 -0.013
H 2.339 1.531 3.477 -0.011 0.016 0.012
H 0.706 0.511 4.841 0.802 -0.443 0.074
H 0.361 -0.640 3.549 -0.253 0.049 -0.099
H -1.124 0.813 2.766 1.067 1.592 4.272
H -1.209 1.497 -1.391 -0.001 0.010 0.006
H -2.660 0.587 -3.190 0.015 -0.006 0.007
H -2.086 -1.564 -4.269 0.016 0.011 0.018
H -0.068 -2.804 -3.555 0.001 0.006 0.010
H 1.375 -1.881 -1.746 0.017 -0.003 0.006

Bond to hydrogen, length, relaxed length, force on H away from its neighbour:
C3–H14 1.080 1.080 -0.001
C4–H15 1.083 1.083 0.005
C5–H16 1.087 1.087 0.234
C5–H17 1.094 1.094 -0.008
O6–H18 1.157 0.965 -4.646
C9–H19 1.080 1.080 0.012
C10–H20 1.080 1.080 -0.017
C11–H21 1.081 1.081 -0.026
C12–H22 1.081 1.081 -0.009
C13–H23 1.079 1.079 0.017

**Nc1ccc(/C=C/C=C\Cl)cc1**

Energy above the relaxed shape: 1.796 eV

22
positions, forces
N -3.133 2.988 0.107 4.319 1.554 2.472
C -2.039 2.120 0.261 -0.030 -0.563 -1.347
C -0.963 2.385 1.111 -1.408 -4.912 -4.223
C 0.059 1.452 1.090 0.404 -1.094 -0.165
C 0.144 0.291 0.317 -0.823 0.698 -1.131
C 1.331 -0.587 0.316 -0.334 1.931 2.386
C 1.475 -1.711 -0.382 0.723 -0.334 -0.037
C 2.656 -2.505 -0.159 -2.658 -1.537 -3.708
C 2.921 -3.590 -0.914 4.870 0.525 4.581
Cl 1.955 -4.248 -1.953 -3.469 -2.238 -3.970
C -0.966 0.120 -0.582 3.947 -3.229 0.474
C -1.942 0.970 -0.616 -4.587 3.500 0.356
H -3.947 2.713 -0.245 -3.549 -1.953 -1.958
H -3.304 3.513 0.945 0.038 0.330 0.099
H -0.970 3.160 1.686 0.176 4.479 3.468
H 0.831 1.571 1.775 1.453 0.474 1.125
H 2.110 -0.267 1.121 -1.221 -0.795 -1.598
H 0.784 -2.045 -1.153 0.000 0.199 0.334
H 3.338 -2.232 0.505 2.746 1.271 2.862
H 3.841 -4.237 -0.677 -1.322 1.312 -0.374
H -0.994 -0.768 -1.217 0.024 0.299 0.078
H -2.827 0.800 -1.259 0.696 0.086 0.275

Bond to hydrogen, length, relaxed length, force on H away from its neighbour:
N1–H13 0.929 1.007 4.432
N1–H14 1.004 1.006 0.249
C3–H15 0.965 1.082 5.662
C4–H16 1.039 1.082 1.876
C6–H17 1.165 1.087 -2.139
C7–H18 1.088 1.082 -0.298
C8–H19 0.990 1.084 4.161
C9–H20 1.149 1.077 -1.874
C11–H21 1.092 1.082 -0.289
C12–H22 1.107 1.083 -0.729

**CC(C)/C=C/C=C\c1ccc(C(F)(F)F)cc1**

Energy above the relaxed shape: 9.333 eV

32
positions, forces
C -0.700 3.247 3.066 3.654 2.194 -3.757
C 0.641 2.361 2.391 -4.108 0.345 0.209
C 1.976 2.528 3.043 -19.602 12.246 15.495
C 0.238 0.951 2.530 0.350 3.884 5.927
C 0.125 0.172 1.593 -1.169 -6.696 -9.615
C -0.182 -1.302 1.634 -0.318 2.505 -3.712
C -0.459 -2.107 0.552 1.171 -4.354 3.299
C -0.447 -1.928 -0.946 0.837 0.780 6.995
C -0.891 -0.696 -1.256 2.450 -3.529 -9.911
C -0.923 -0.576 -2.769 -3.104 2.760 2.675
C -0.422 -1.601 -3.472 1.188 -0.671 -3.654
C -0.411 -1.524 -5.042 3.317 7.566 5.106
F -1.372 -2.040 -5.534 -4.963 -4.561 -3.799
F -0.615 -0.107 -5.409 0.715 -1.678 0.559
F 0.770 -1.795 -5.532 0.239 -1.063 -0.788
C 0.197 -2.768 -2.984 -2.112 4.483 2.449
C 0.238 -2.874 -1.639 0.229 -1.353 -1.900
H -1.629 3.057 2.461 1.063 0.102 1.024
H -0.353 4.410 3.048 -1.123 -2.680 -0.062
H -0.598 2.912 4.022 -0.913 -0.745 2.860
H 0.473 2.609 1.338 1.158 0.082 -0.004
H 2.582 2.239 2.602 17.952 -8.999 -11.926
H 1.769 2.271 4.254 1.291 0.149 -3.411
H 1.988 3.686 3.074 0.970 -1.558 0.156
H 0.048 0.508 3.505 0.195 0.496 0.453
H 0.231 0.452 0.494 0.214 0.366 1.559
H -0.232 -1.572 2.608 -0.157 -1.945 2.679
H -0.415 -3.390 1.016 -0.514 3.777 -1.794
H -1.502 -0.182 -0.739 -3.652 3.759 3.919
H -1.666 0.227 -3.274 2.436 -1.739 1.122
H 0.590 -3.358 -3.649 2.280 -3.539 -3.175
H 0.730 -3.731 -1.251 0.027 -0.384 1.018

Bond to hydrogen, length, relaxed length, force on H away from its neighbour:
C1–H18 1.125 1.090 -1.446
C1–H19 1.214 1.089 -2.888
C1–H20 1.018 1.091 2.839
C2–H21 1.095 1.093 -0.155
C3–H22 0.803 1.090 23.328
C3–H23 1.255 1.091 -3.534
C3–H24 1.158 1.090 -1.543
C4–H25 1.088 1.089 0.170
C5–H26 1.139 1.084 -1.394
C6–H27 1.012 1.084 3.105
C7–H28 1.365 1.084 -4.176
C9–H29 0.951 1.080 6.507
C10–H30 1.205 1.081 -3.131
C16–H31 0.972 1.081 5.242
C17–H32 1.062 1.083 0.695